## Conformers, calculated (isolated molecules, atoms numbered as in the SMILES, hydrogens last, ±0.1 kcal/mol)

### CC(C)C#CCc1ccc(C#N)cc1

conformer: shape | ΔE (kcal/mol)
- 1: C5-C6-C7-C8 -179° | 0.00
- 2: C5-C6-C7-C8 88° | 0.83
- 3: C5-C6-C7-C8 -92° | 0.86

### CC(C)C#CCc1ccco1

- 1: C5-C6-C7-C8 0° | 0.00
- 2: C5-C6-C7-C8 -1° | 0.00
- 3: C5-C6-C7-C8 -1° | 0.05
- 4: C5-C6-C7-C8 114° | 0.99

### CC(C)CC#CC(N)=O

- 1: C1-C2-C4-C5 62°; C6-C7-N8-H19 -179° | 0.00
- 2: C1-C2-C4-C5 -176°; C6-C7-N8-H19 -3° | 0.00
- 3: C1-C2-C4-C5 62°; C6-C7-N8-H19 1° | 0.23
- 4: C1-C2-C4-C5 -62°; C6-C7-N8-H19 180° | 0.26
- 5: C1-C2-C4-C5 62°; C6-C7-N8-H19 179° | 0.34

### CC(C)CC#CO

- 1: C1-C2-C4-C5 -176° | 0.00
- 2: C1-C2-C4-C5 -62° | 0.06

### CC(C)CC#CS(C)(=O)=O

- 1: C1-C2-C4-C5 63° | 0.00
- 2: C1-C2-C4-C5 -176° | 0.01
- 3: C1-C2-C4-C5 -63° | 0.05
- 4: C1-C2-C4-C5 -175° | 0.18
- 5: C1-C2-C4-C5 62° | 0.28

### CCC#CC(=O)O

- 1: C4-C5-O7-H13 -180° | 0.00
- 2: C4-C5-O7-H13 -180° | 0.01
- 3: C4-C5-O7-H13 0° | 2.81